Bonds broken and formed (computed, gas phase, 298.15 K, bond dissociation enthalpies in kJ/mol, machine-learned potential, ±2 kJ/mol)

CCCC=CCC1CC1 + ClCl (chlorine) -> CCCC=CCCl + ClC1CC1 (chlorocyclopropane); broken C-C in CCCC=CCC1CC1 350.5, Cl-Cl in ClCl (chlorine) 242.0; formed C-Cl in CCCC=CCCl 292.6, C-Cl in ClC1CC1 (chlorocyclopropane) 383.8; ΔH 592.5 - 676.4 = -83.9 kJ/mol